**Enthalpies of homolysis (computed, isolated molecules, 298.15 K, some bonds left out, from a machine-learned potential, ±0.5 kcal/mol)**

**O=[N+]([O-])c1ccc(C(Br)CCS)cc1**

bond: radicals formed, enthalpy of homolysis (kcal/mol)
C-H: O=[N+]([O-])c1[c]cc(C(Br)CCS)cc1 + [H], 115.7
C-H: O=[N+]([O-])c1c[c]c(C(Br)CCS)cc1 + [H], 113.4
C-C: O=[N+]([O-])c1cc[c]cc1 + SCC[CH]Br, 102.0
C-H: O=[N+]([O-])c1ccc(C(Br)[CH]CS)cc1 + [H], 96.3
C-H: O=[N+]([O-])c1ccc(C(Br)C[CH]S)cc1 + [H], 93.8
S-H: O=[N+]([O-])c1ccc(C(Br)CC[S])cc1 + [H], 87.1
C-H: O=[N+]([O-])c1ccc([C](Br)CCS)cc1 + [H], 86.6
C-C: [CH2]C(Br)c1ccc([N+](=O)[O-])cc1 + [CH2]S, 82.4
C-C: O=[N+]([O-])c1ccc([CH]Br)cc1 + [CH2]CS, 77.2
C-S: [CH2]CC(Br)c1ccc([N+](=O)[O-])cc1 + [SH], 75.4
C-Br: O=[N+]([O-])c1ccc([CH]CCS)cc1 + [Br], 58.4

**N#CCC1NC(=O)C1[SiH3]**

C-C: [C]#N + [CH2]C1NC(=O)C1[SiH3], 119.3
N-H: N#CCC1[N]C(=O)C1[SiH3] + [H], 109.1
C-H: N#CCC1NC(=O)[C]1[SiH3] + [H], 97.7
C-H: N#CC[C]1NC(=O)C1[SiH3] + [H], 97.4
C-H: N#C[CH]C1NC(=O)C1[SiH3] + [H], 93.4
Si-H: N#CCC1NC(=O)C1[SiH2] + [H], 92.8
C-Si: N#CCC1[CH]C(=O)N1 + [SiH3], 87.7
C-C: [CH2]C#N + O=C1N[CH]C1[SiH3], 81.3

**COC1OC1CCl**

C-H: CO[C]1OC1CCl + [H], 102.7
C-H: COC1O[C]1CCl + [H], 101.3
C-H: [CH2]OC1OC1CCl + [H], 98.3
C-O: C[O] + ClCC1[CH]O1, 96.6
C-H: COC1OC1[CH]Cl + [H], 95.7
C-C: COC1[CH]O1 + [CH2]Cl, 93.4
C-Cl: [CH2]C1OC1OC + [Cl], 81.2